Bond strengths, computed (isolated molecules, 298.15 K, ±1.8 kJ/mol)

NC(=O)CCP(=O)(O)O

bond	radicals formed	bond dissociation enthalpy (kJ/mol)
O-P	NC(=O)CC[P](=O)O + [OH]	513.0
O-H	NC(=O)CCP([O])(=O)O + [H]	480.7
N-H	[NH]C(=O)CCP(=O)(O)O + [H]	479.9
C-N	[NH2] + O=[C]CCP(=O)(O)O	432.4
C-H	NC(=O)C[CH]P(=O)(O)O + [H]	419.0
C-P	[CH2]CC(N)=O + O=[P](O)O	406.8
C-H	NC(=O)[CH]CP(=O)(O)O + [H]	392.4
C-C	N[C]=O + [CH2]CP(=O)(O)O	383.9
C-C	[CH2]C(N)=O + [CH2]P(=O)(O)O	383.8

NCCCC(F)(F)F

bond	radicals formed	bond dissociation enthalpy (kJ/mol)
C-F	NCCC[C](F)F + [F]	535.6
C-C	[CH2]CCN + F[C](F)F	428.0
C-H	NCC[CH]C(F)(F)F + [H]	426.5
C-H	NC[CH]CC(F)(F)F + [H]	420.7
N-H	[NH]CCCC(F)(F)F + [H]	417.4
C-C	[CH2]CN + [CH2]C(F)(F)F	392.6
C-H	N[CH]CCC(F)(F)F + [H]	386.2
C-N	[NH2] + [CH2]CCC(F)(F)F	361.0
C-C	[CH2]N + [CH2]CC(F)(F)F	349.6

NCCCC(F)F

bond	radicals formed	bond dissociation enthalpy (kJ/mol)
C-F	NCCC[CH]F + [F]	508.7
C-H	NCCC[C](F)F + [H]	422.6
C-H	NCC[CH]C(F)F + [H]	421.4
C-H	NC[CH]CC(F)F + [H]	416.0
N-H	[NH]CCCC(F)F + [H]	415.5
C-C	[CH2]CCN + F[CH]F	402.5
C-C	[CH2]CN + [CH2]C(F)F	386.4
C-H	N[CH]CCC(F)F + [H]	382.6
C-N	[NH2] + [CH2]CCC(F)F	358.7
C-C	[CH2]N + [CH2]CC(F)F	344.7

NCCCC1CCC1

bond	radicals formed	bond dissociation enthalpy (kJ/mol)
C-H	NCCCC1[CH]CC1 + [H]	420.2
C-H	NCCCC1C[CH]C1 + [H]	418.7
N-H	[NH]CCCC1CCC1 + [H]	416.4
C-H	NC[CH]CC1CCC1 + [H]	415.7
C-H	NCC[CH]C1CCC1 + [H]	412.3
C-H	NCCC[C]1CCC1 + [H]	411.9
C-H	N[CH]CCC1CCC1 + [H]	385.3
C-C	[CH2]CCN + [CH]1CCC1	376.7
C-C	[CH2]CN + [CH2]C1CCC1	369.6
C-N	[NH2] + [CH2]CCC1CCC1	357.1
C-C	[CH2]N + [CH2]CC1CCC1	342.5

NCCCC1CO1

bond	radicals formed	bond dissociation enthalpy (kJ/mol)
C-H	NCCCC1[CH]O1 + [H]	434.6
C-H	NCCC[C]1CO1 + [H]	430.6
N-H	[NH]CCCC1CO1 + [H]	422.4
C-H	NC[CH]CC1CO1 + [H]	419.5
C-H	NCC[CH]C1CO1 + [H]	409.7
C-C	[CH2]CCN + [CH]1CO1	406.2
C-H	N[CH]CCC1CO1 + [H]	385.8
C-C	[CH2]CN + [CH2]C1CO1	369.6
C-N	[NH2] + [CH2]CCC1CO1	361.7
C-C	[CH2]N + [CH2]CC1CO1	348.1

NCCCCCO

bond	radicals formed	bond dissociation enthalpy (kJ/mol)
O-H	NCCCCC[O] + [H]	444.1
N-H	[NH]CCCCCO + [H]	422.4
C-H	NCCC[CH]CO + [H]	405.9
C-H	NC[CH]CCCO + [H]	404.4
C-O	[CH2]CCCCN + [OH]	400.3
C-H	NCC[CH]CCO + [H]	400.2
C-H	NCCCC[CH]O + [H]	387.9
C-H	N[CH]CCCCO + [H]	384.2
C-C	[CH2]CN + [CH2]CCO	379.3
C-C	[CH2]CCN + [CH2]CO	378.8
C-C	[CH2]CCCN + [CH2]O	367.6
C-N	[NH2] + [CH2]CCCCO	363.7
C-C	[CH2]N + [CH2]CCCO	349.2

NCCCCCl

bond	radicals formed	bond dissociation enthalpy (kJ/mol)
N-H	[NH]CCCCCl + [H]	415.1
C-H	NC[CH]CCCl + [H]	414.7
C-H	NCC[CH]CCl + [H]	408.7
C-H	NCCC[CH]Cl + [H]	408.6
C-H	N[CH]CCCCl + [H]	384.2
C-C	[CH2]CN + [CH2]CCl	374.4
C-C	[CH2]CCN + [CH2]Cl	371.7
C-N	[NH2] + [CH2]CCCCl	358.0
C-Cl	[CH2]CCCN + [Cl]	357.8
C-C	[CH2]N + [CH2]CCCl	345.1